# Computed conformers (isolated molecules, atoms numbered as in the SMILES, hydrogens last, machine-learned potential, ±0.1 kcal/mol)

## CC(=O)CC(C)(C)O

| conformer | shape | energy above the lowest (kcal/mol) |
| --- | --- | --- |
| 1 | C1-C2-C4-C5 -162°; C2-C4-C5-C6 64°; C4-C5-O8-H20 56°; hydrogen bond O8-H···O3 2.01 Å | 0.00 |
| 2 | C1-C2-C4-C5 180°; C2-C4-C5-C6 63°; C4-C5-O8-H20 -179° | 2.70 |
| 3 | C1-C2-C4-C5 -172°; C2-C4-C5-C6 -64°; C4-C5-O8-H20 73° | 3.23 |
| 4 | C1-C2-C4-C5 108°; C2-C4-C5-C6 67°; C4-C5-O8-H20 -71° | 3.54 |

## CC(=O)CC(C)(C)OC(C)=O

| conformer | shape | energy above the lowest (kcal/mol) |
| --- | --- | --- |
| 1 | C1-C2-C4-C5 -152°; C2-C4-C5-C6 -78°; C4-C5-O8-C9 45°; C5-O8-C9-C10 -177° | 0.00 |
| 2 | C1-C2-C4-C5 177°; C2-C4-C5-C6 -62°; C4-C5-O8-C9 -63°; C5-O8-C9-C10 -177° | 0.13 |
| 3 | C1-C2-C4-C5 -101°; C2-C4-C5-C6 -62°; C4-C5-O8-C9 178°; C5-O8-C9-C10 179° | 0.72 |
| 4 | C1-C2-C4-C5 107°; C2-C4-C5-C6 72°; C4-C5-O8-C9 65°; C5-O8-C9-C10 -180° | 0.93 |
| 5 | C1-C2-C4-C5 -180°; C2-C4-C5-C6 -64°; C4-C5-O8-C9 -180°; C5-O8-C9-C10 -180° | 0.99 |

## CC(=O)NC(C)(C)CBr

| conformer | shape | energy above the lowest (kcal/mol) |
| --- | --- | --- |
| 1 | C1-C2-N4-C5 -170°; C2-N4-C5-C6 -66°; N4-C5-C8-Br9 57° | 0.00 |
| 2 | C1-C2-N4-C5 -170°; C2-N4-C5-C6 60°; N4-C5-C8-Br9 -58° | 0.85 |
| 3 | C1-C2-N4-C5 177°; C2-N4-C5-C6 -178°; N4-C5-C8-Br9 177° | 1.31 |
| 4 | C1-C2-N4-C5 -178°; C2-N4-C5-C6 61°; N4-C5-C8-Br9 -180° | 3.44 |

## CC(=O)NC(C)(C)CC(F)(F)F

| conformer | shape | energy above the lowest (kcal/mol) |
| --- | --- | --- |
| 1 | C1-C2-N4-C5 176°; C2-N4-C5-C6 180°; N4-C5-C8-C9 -69°; C5-C8-C9-F10 49° | 0.00 |
| 2 | C1-C2-N4-C5 175°; C2-N4-C5-C6 -178°; N4-C5-C8-C9 170°; C5-C8-C9-F10 -66° | 1.22 |
| 3 | C1-C2-N4-C5 172°; C2-N4-C5-C6 -59°; N4-C5-C8-C9 68°; C5-C8-C9-F10 66° | 1.48 |
| 4 | C1-C2-N4-C5 -175°; C2-N4-C5-C6 -62°; N4-C5-C8-C9 179°; C5-C8-C9-F10 -62° | 3.24 |
| 5 | C1-C2-N4-C5 174°; C2-N4-C5-C6 41°; N4-C5-C8-C9 58°; C5-C8-C9-F10 58° | 4.55 |